**Calculated molecules in contact (isolated molecules, best geometry found, against the relaxed molecules far apart, from a machine-learned potential, ±0.004 eV)**

pair                                          energy gained on contact (eV)  closest contact
C=C(C)[SiH2]C with fluorobenzene (Fc1ccccc1)  0.171                          H···H 2.67 Å